Bond lengths and angles of C=CC(=O)Cc1ccc(N)cc1 (computed, isolated molecules, atoms numbered as in the SMILES, hydrogens last)

bond     length (Å)
C1=C2    1.335
C2-C3    1.481
C3=O4    1.217
C3-C5    1.516
C5-C6    1.511
C6:C7    1.395
C7:C8    1.387
C8:C9    1.397
C9-N10   1.397
C9:C11   1.395
C11:C12  1.389
C12:C6   1.392

angle       value (degrees)
C1-C2-C3    124.6
C2-C3-O4    119.5
C2-C3-C5    119.9
O4-C3-C5    120.6
C3-C5-C6    111.3
C5-C6-C7    120.6
C5-C6-C12   121.4
C7-C6-C12   118.0
C6-C7-C8    121.1
C7-C8-C9    120.6
C8-C9-N10   120.6
C8-C9-C11   118.6
N10-C9-C11  120.8
C9-C11-C12  120.4